Bond dissociation enthalpy by substituent, computed (isolated molecules, 298.15 K, ±2 kJ/mol)

| substituent | molecule | product | bond dissociation enthalpy (kJ/mol) |
| --- | --- | --- | --- |
| H | CC(F)OC(F)(F)F | C[C](F)OC(F)(F)F + [H] | 423.7 |
| cyclopropyl | FC(CC1CC1)OC(F)(F)F | F[C](CC1CC1)OC(F)(F)F + [H] | 426.4 |
| carbamoyl | NC(=O)CC(F)OC(F)(F)F | NC(=O)C[C](F)OC(F)(F)F + [H] | 428.5 |
| 4-methylphenyl | Cc1ccc(CC(F)OC(F)(F)F)cc1 | Cc1ccc(C[C](F)OC(F)(F)F)cc1 + [H] | 426.7 |
| methoxymethyl | COCCC(F)OC(F)(F)F | COCC[C](F)OC(F)(F)F + [H] | 429.5 |
| methylthio | CSCC(F)OC(F)(F)F | CSC[C](F)OC(F)(F)F + [H] | 424.4 |

| substituent | molecule | product | bond dissociation enthalpy (kJ/mol) |
| --- | --- | --- | --- |
| fluoromethyl | CC(C)(C)CC(O)CF | CC(C)(C)[CH]C(O)CF + [H] | 416.2 |
| hydroxy | CC(C)(C)CC(O)O | CC(C)(C)[CH]C(O)O + [H] | 417.1 |
| allyl | C=CCC(O)CC(C)(C)C | C=CCC(O)[CH]C(C)(C)C + [H] | 420.5 |
| methoxy | COC(O)CC(C)(C)C | COC(O)[CH]C(C)(C)C + [H] | 416.4 |
| methyl | CC(O)CC(C)(C)C | CC(O)[CH]C(C)(C)C + [H] | 412.5 |
| trimethylsilyl | CC(C)(C)CC(O)[Si](C)(C)C | CC(C)(C)[CH]C(O)[Si](C)(C)C + [H] | 402.9 |
| propargyl | C#CCC(O)CC(C)(C)C | C#CCC(O)[CH]C(C)(C)C + [H] | 415.3 |
| H | CC(C)(C)CCO | CC(C)(C)[CH]CO + [H] | 416.1 |
| ethyl | CCC(O)CC(C)(C)C | CCC(O)[CH]C(C)(C)C + [H] | 411.7 |
| bromo | CC(C)(C)CC(O)Br | CC(C)(C)[CH]C(O)Br + [H] | 406.2 |
| aminomethyl | CC(C)(C)CC(O)CN | CC(C)(C)[CH]C(O)CN + [H] | 417.6 |
| methylsulfonyl | CC(C)(C)CC(O)S(C)(=O)=O | CC(C)(C)[CH]C(O)S(C)(=O)=O + [H] | 413.9 |
| 4-methylphenyl | Cc1ccc(C(O)CC(C)(C)C)cc1 | Cc1ccc(C(O)[CH]C(C)(C)C)cc1 + [H] | 415.5 |
| carboxymethyl | CC(C)(C)CC(O)CC(=O)O | CC(C)(C)[CH]C(O)CC(=O)O + [H] | 416.6 |
| cyano | CC(C)(C)CC(O)C#N | CC(C)(C)[CH]C(O)C#N + [H] | 415.8 |
| 2-oxopropyl | CC(=O)CC(O)CC(C)(C)C | CC(=O)CC(O)[CH]C(C)(C)C + [H] | 416.1 |
| carboxy | CC(C)(C)CC(O)C(=O)O | CC(C)(C)[CH]C(O)C(=O)O + [H] | 420.2 |

| substituent | molecule | product | bond dissociation enthalpy (kJ/mol) |
| --- | --- | --- | --- |
| isopropyl | CC(C)CC(=O)Nc1cccc(C(N)=O)c1 | [CH2]C(C)C + NC(=O)c1cccc(N[C]=O)c1 | 370.8 |
| carbamoyl | NC(=O)CC(=O)Nc1cccc(C(N)=O)c1 | [CH2]C(N)=O + NC(=O)c1cccc(N[C]=O)c1 | 371.3 |
| chloro | NC(=O)c1cccc(NC(=O)CCl)c1 | NC(=O)c1cccc(N[C]=O)c1 + [CH2]Cl | 358.1 |
| vinyl | C=CCC(=O)Nc1cccc(C(N)=O)c1 | [CH2]C=C + NC(=O)c1cccc(N[C]=O)c1 | 309.5 |
| aminomethyl | NCCC(=O)Nc1cccc(C(N)=O)c1 | [CH2]CN + NC(=O)c1cccc(N[C]=O)c1 | 383.0 |
| hydroxymethyl | NC(=O)c1cccc(NC(=O)CCO)c1 | NC(=O)c1cccc(N[C]=O)c1 + [CH2]CO | 378.8 |
| amino | NCC(=O)Nc1cccc(C(N)=O)c1 | [CH2]N + NC(=O)c1cccc(N[C]=O)c1 | 350.1 |
| nitro | NC(=O)c1cccc(NC(=O)C[N+](=O)[O-])c1 | NC(=O)c1cccc(N[C]=O)c1 + [CH2][N+](=O)[O-] | 356.2 |
| H | CC(=O)Nc1cccc(C(N)=O)c1 | [CH3] + NC(=O)c1cccc(N[C]=O)c1 | 369.7 |
| acetoxy | CC(=O)OCC(=O)Nc1cccc(C(N)=O)c1 | [CH2]OC(C)=O + NC(=O)c1cccc(N[C]=O)c1 | 362.4 |
| acetyl | CC(=O)CC(=O)Nc1cccc(C(N)=O)c1 | [CH2]C(C)=O + NC(=O)c1cccc(N[C]=O)c1 | 350.6 |
| cyclopropyl | NC(=O)c1cccc(NC(=O)CC2CC2)c1 | NC(=O)c1cccc(N[C]=O)c1 + [CH2]C1CC1 | 359.8 |
| methoxycarbonyl | COC(=O)CC(=O)Nc1cccc(C(N)=O)c1 | [CH2]C(=O)OC + NC(=O)c1cccc(N[C]=O)c1 | 357.3 |
| methylsulfonyl | CS(=O)(=O)CC(=O)Nc1cccc(C(N)=O)c1 | [CH2]S(C)(=O)=O + NC(=O)c1cccc(N[C]=O)c1 | 382.3 |
| methoxy | COCC(=O)Nc1cccc(C(N)=O)c1 | [CH2]OC + NC(=O)c1cccc(N[C]=O)c1 | 360.3 |
| bromo | NC(=O)c1cccc(NC(=O)CBr)c1 | NC(=O)c1cccc(N[C]=O)c1 + [CH2]Br | 362.1 |
| methylthio | CSCC(=O)Nc1cccc(C(N)=O)c1 | [CH2]SC + NC(=O)c1cccc(N[C]=O)c1 | 343.6 |
| fluoro | NC(=O)c1cccc(NC(=O)CF)c1 | NC(=O)c1cccc(N[C]=O)c1 + [CH2]F | 373.4 |
| tert-butyl | CC(C)(C)CC(=O)Nc1cccc(C(N)=O)c1 | [CH2]C(C)(C)C + NC(=O)c1cccc(N[C]=O)c1 | 369.6 |
| mercapto | NC(=O)c1cccc(NC(=O)CS)c1 | NC(=O)c1cccc(N[C]=O)c1 + [CH2]S | 344.1 |
| cyano | N#CCC(=O)Nc1cccc(C(N)=O)c1 | [CH2]C#N + NC(=O)c1cccc(N[C]=O)c1 | 333.8 |
| ethynyl | C#CCC(=O)Nc1cccc(C(N)=O)c1 | C#C[CH2] + NC(=O)c1cccc(N[C]=O)c1 | 324.5 |
| ethyl | CCCC(=O)Nc1cccc(C(N)=O)c1 | [CH2]CC + NC(=O)c1cccc(N[C]=O)c1 | 368.9 |
| acetamido | CC(=O)NCC(=O)Nc1cccc(C(N)=O)c1 | [CH2]NC(C)=O + NC(=O)c1cccc(N[C]=O)c1 | 353.5 |
| dimethylamino | CN(C)CC(=O)Nc1cccc(C(N)=O)c1 | [CH2]N(C)C + NC(=O)c1cccc(N[C]=O)c1 | 346.4 |
| carboxy | NC(=O)c1cccc(NC(=O)CC(=O)O)c1 | NC(=O)c1cccc(N[C]=O)c1 + [CH2]C(=O)O | 354.3 |
| methyl | CCC(=O)Nc1cccc(C(N)=O)c1 | [CH2]C + NC(=O)c1cccc(N[C]=O)c1 | 366.2 |
| hydroxy | NC(=O)c1cccc(NC(=O)CO)c1 | NC(=O)c1cccc(N[C]=O)c1 + [CH2]O | 358.7 |
| formyl | NC(=O)c1cccc(NC(=O)CC=O)c1 | NC(=O)c1cccc(N[C]=O)c1 + [CH2]C=O | 340.9 |
| trifluoromethyl | NC(=O)c1cccc(NC(=O)CC(F)(F)F)c1 | NC(=O)c1cccc(N[C]=O)c1 + [CH2]C(F)(F)F | 367.1 |